## Geometry, calculated (gas phase, Å, at the energy minimum)

36
C12H14N4O5S
H -1.890 2.350 2.137
C -1.138 1.169 -1.651
H -0.798 2.517 0.743
H -2.094 1.248 -4.024
O 3.047 -0.375 0.101
H -1.222 2.770 -3.696
C 2.062 0.260 -0.202
C 0.657 -0.612 2.549
S 0.034 -2.221 -2.833
H 2.178 -1.933 -1.624
C 0.535 1.447 2.713
N 1.118 -2.365 0.879
C 0.466 -1.762 -0.226
H -1.202 3.946 1.736
N -0.928 -2.080 -0.343
O 1.949 1.575 0.028
N 1.668 1.187 3.316
O 1.742 -0.216 3.209
H 1.044 -2.658 2.932
C 1.130 -1.677 -1.546
O -2.141 1.895 -2.051
C -0.195 0.524 -1.265
O 0.108 2.693 2.605
C -1.119 -2.872 -1.540
H -2.145 -2.806 -1.893
H 2.745 1.835 0.511
H 2.109 -2.156 0.856
C 0.853 -0.340 -0.817
C 0.538 -2.055 2.182
C -2.106 2.180 -3.464
C -1.024 2.877 1.744
H -1.463 -1.221 -0.408
H -3.008 2.744 -3.674
N -0.138 0.360 2.216
H -0.515 -2.321 2.155
H -0.857 -3.909 -1.350
SMILES: COC#C[C@]1(C(=O)O)[C@@H]2SCN[C@@]21NCc1nc(OC)no1

48
C16H26BrClNO2P
H -3.869 1.667 1.398
C -1.322 0.555 -0.045
C -0.818 -0.805 1.996
H -4.506 -1.770 3.631
H -4.200 0.825 -0.126
H 3.670 0.025 -0.208
C 4.859 1.209 -3.239
H 0.405 0.786 2.756
H 7.924 1.935 -3.634
C -4.145 0.704 0.962
C 1.736 -0.884 0.017
Br -0.044 2.922 0.834
H -5.141 0.452 1.319
H -5.738 -1.296 2.443
C 0.527 -0.103 2.134
H 2.265 2.192 -0.837
C 1.808 1.645 -1.664
H -5.480 -1.468 -0.128
H 2.075 -1.613 0.756
H 1.960 0.990 1.007
Cl -1.485 -0.844 -1.162
C 0.121 1.084 -0.057
H 6.980 2.166 -2.138
C 1.137 0.306 0.789
H 1.747 2.311 -2.521
C 7.113 1.552 -3.027
H -5.084 -3.190 -0.042
H 1.240 -0.753 2.644
H -4.064 -2.103 -0.993
C 2.616 0.402 -2.037
H -1.790 1.078 1.937
C 2.939 -0.492 -0.836
H 2.001 -0.166 -2.741
H 3.429 -1.392 -1.209
H 0.983 -1.381 -0.591
C -1.812 0.150 1.356
H -1.193 -1.101 2.976
H -5.345 -3.003 2.683
H -0.726 -1.715 1.403
C 3.851 0.817 -2.708
N -3.190 -0.308 1.373
O 5.937 1.623 -3.848
C -4.928 -1.995 2.653
H 7.304 0.519 -2.743
C -4.659 -2.186 -0.086
H -1.955 1.323 -0.480
O 0.459 1.294 -1.359
P -3.592 -1.963 1.392
SMILES: COC#C[C@H]1CC[C@@H]2CC[C@H](N(C)P(C)C)[C@H](Cl)[C@]2(Br)OC1

48
C16H26BrClNO2P
C 2.344 0.833 0.538
C -2.748 -2.771 -4.349
H -0.232 0.200 1.176
P 1.185 0.534 3.561
H 2.350 1.711 -1.419
C 0.713 -1.342 -1.096
H 2.268 -0.152 1.006
O -3.278 -3.274 -5.430
H 0.287 -1.503 -0.104
H 1.355 2.731 0.682
C -4.442 -4.074 -5.169
H -1.309 0.306 -3.015
C -1.599 -1.697 -2.191
H 2.663 1.633 5.209
O -1.523 0.377 -0.942
H 3.313 1.247 0.816
H -2.914 -0.000 -2.350
H 3.005 0.084 -1.375
H -4.780 -4.432 -6.135
C -1.853 -0.189 -2.208
H 1.710 -1.787 -1.079
H -0.272 0.272 5.465
H -1.084 1.153 4.164
N 1.415 1.888 2.562
C 2.599 0.659 4.720
C 1.258 1.735 1.121
H 1.755 3.285 4.079
H -5.211 -3.466 -4.698
C 1.355 3.249 3.067
H 0.318 -1.869 -3.138
H -4.179 -4.910 -4.525
C -0.108 1.180 0.713
H 0.339 3.652 3.081
Br -0.294 2.750 -1.718
C 0.867 0.158 -1.406
Cl -1.431 2.172 1.379
H 0.799 0.276 -2.489
H 1.975 3.899 2.448
H -2.076 -2.073 -1.281
H 3.525 0.470 4.180
C 2.219 0.724 -0.973
C -0.149 1.050 4.711
C -0.113 -2.071 -2.153
H 2.487 -0.105 5.490
H 0.075 1.990 5.218
C -2.252 -2.313 -3.350
C -0.290 0.959 -0.792
H -0.042 -3.149 -1.999
SMILES: COC#C[C@H]1CC[C@@H]2CC[C@H](N(C)P(C)C)[C@@H](Cl)[C@]2(Br)OC1

20
C7H11NO
H -0.213 2.924 -2.784
H 0.849 -2.526 0.513
H -0.461 2.135 -4.365
H -1.438 0.735 1.431
H 2.002 -0.522 0.512
C -0.615 0.138 1.041
H -1.740 2.069 -3.123
H 0.987 1.296 1.611
H 0.710 -2.565 2.264
C -0.667 2.082 -3.302
H -1.340 -1.473 2.255
H -1.428 -1.825 0.525
N 0.593 0.391 1.830
C 0.602 -1.929 1.388
C 1.514 -0.694 1.478
C -0.458 0.424 -0.398
O -0.082 0.853 -2.845
C -0.828 -1.359 1.302
H 2.285 -0.791 2.239
C -0.274 0.636 -1.571
SMILES: COC#C[C@H]1CCCN1